Tautomeric equilibria (computed, gas phase, 298.15 K, ±0.016 eV):

tautomer A: tautomer B, ΔH (A to B) (eV), ΔG (A to B) (eV)
- C#CCC=NCC(=N)O: C#CCC=NCC(N)=O, -0.538, -0.547
- C#CCC=NC=C(N)O: C#CCC=NCC(N)=O, -0.669, -0.691
- C=CCC(N=O)[N+](=O)[O-]: C=CCC(=NO)[N+](=O)[O-], -0.585, -0.555
- O=C1C=NC(=S)CN1: Oc1cnc(S)cn1, -0.687, -0.677
- O=C1CN=C(S)C=N1: Oc1cnc(S)cn1, -0.862, -0.845
- OC1=NCC(=S)N=C1: Oc1cnc(S)cn1, -1.005, -1.010
- Oc1c[nH]c(=S)cn1: Oc1cnc(S)cn1, -0.271, -0.290
- [SiH3]c1cc(=S)o[nH]1: [SiH3]c1cc(S)on1, -0.410, -0.466
- [SiH3]C1=NOC(=S)C1: [SiH3]c1cc(S)on1, -0.276, -0.326
- OC#CC=CCCl: O=C=CC=CCCl, -1.348, -1.306
- O=NC(O)n1ncnn1: ON=C(O)n1ncnn1, -0.720, -0.712
- O=C(NO)n1ncnn1: ON=C(O)n1ncnn1, 0.330, 0.331
- O=c1[nH]c(Cl)co1: Oc1nc(Cl)co1, 0.332, 0.347
- CC1CCC(CN=O)S1: CC1CCC(C=NO)S1, -0.693, -0.680
- C#CC=C(O)CCO: C#CCC(=O)CCO, -0.179, -0.198
- C#CCC(O)=CCO: C#CCC(=O)CCO, -0.435, -0.424
- C=C(O)Nc1cncs1: CC(=O)Nc1cncs1, -1.110, -1.109
- CC(O)=Nc1cncs1: CC(=O)Nc1cncs1, -0.420, -0.445
- C=C(O)C(C)(C)CSC: CSCC(C)(C)C(C)=O, -0.488, -0.516
- OC1=CCCN1O: O=C1CCCN1O, -0.961, -0.967